Enthalpies of homolysis of CC(CN)c1ccncc1 (calculated, isolated molecules, 298.15 K, machine-learned potential, ±0.5 kcal/mol):

| bond | radicals formed | enthalpy of homolysis (kcal/mol) |
| --- | --- | --- |
| C-C | methyl radical, [CH3] + NC[CH]c1ccncc1 | 79.0 |
| C-C | C[CH]c1ccncc1 + [CH2]N | 70.6 |
| C-N | [CH2]C(C)c1ccncc1 + amino radical, [NH2] | 86.6 |
| C-C | C[CH]CN + [c]1ccncc1 | 102.3 |
| C-H | [CH2]C(CN)c1ccncc1 + hydrogen atom, [H] | 101.6 |
| C-H | C[C](CN)c1ccncc1 + hydrogen atom, [H] | 88.5 |
| C-H | CC([CH]N)c1ccncc1 + hydrogen atom, [H] | 91.6 |
| N-H | CC(C[NH])c1ccncc1 + hydrogen atom, [H] | 100.2 |
| C-H | CC(CN)c1[c]cncc1 + hydrogen atom, [H] | 113.3 |
| C-H | CC(CN)c1c[c]ncc1 + hydrogen atom, [H] | 107.2 |